Calculated enthalpies of homolysis (isolated molecules, 298.15 K, machine-learned potential, ±1.9 kJ/mol)

**NCC(F)=NO**

| bond | radicals formed | enthalpy of homolysis (kJ/mol) |
| --- | --- | --- |
| C-N | [NH2] + [CH2]C(F)=NO | 308.5 |
| C-C | [CH2]N + ON=[C]F | 408.8 |
| C-F | NC[C]=NO + [F] | 503.2 |
| N-O | [N]=C(F)CN + [OH] | 269.9 |
| N-H | [NH]CC(F)=NO + [H] | 425.0 |
| C-H | N[CH]C(F)=NO + [H] | 335.5 |
| O-H | NCC(F)=N[O] + [H] | 371.7 |

**NCC(O)=NO**

| bond | radicals formed | enthalpy of homolysis (kJ/mol) |
| --- | --- | --- |
| C-N | [NH2] + [CH2]C(O)=NO | 317.0 |
| C-C | [CH2]N + O[C]=NO | 420.2 |
| C-O | NC[C]=NO + [OH] | 469.9 |
| N-O | [N]=C(O)CN + [OH] | 279.3 |
| N-H | [NH]CC(O)=NO + [H] | 423.5 |
| C-H | N[CH]C(O)=NO + [H] | 342.1 |
| O-H | NCC([O])=NO + [H] | 353.8 |
| O-H | NCC(O)=N[O] + [H] | 382.5 |

**NCCC=NO**

| bond | radicals formed | enthalpy of homolysis (kJ/mol) |
| --- | --- | --- |
| C-N | [NH2] + [CH2]CC=NO | 361.9 |
| C-C | [CH2]N + [CH2]C=NO | 286.3 |
| C-C | [CH2]CN + [CH]=NO | 409.2 |
| N-O | [N]=CCCN + [OH] | 256.2 |
| N-H | [NH]CCC=NO + [H] | 419.2 |
| C-H | N[CH]CC=NO + [H] | 383.4 |
| C-H | NC[CH]C=NO + [H] | 360.8 |
| C-H | NCC[C]=NO + [H] | 433.2 |
| O-H | NCCC=N[O] + [H] | 353.4 |

**O=C(O)C(CF)=NO**

| bond | radicals formed | enthalpy of homolysis (kJ/mol) |
| --- | --- | --- |
| C-O | O=[C]C(CF)=NO + [OH] | 457.9 |
| C-C | O=[C]O + ON=[C]CF | 396.7 |
| C-C | O=C(O)[C]=NO + [CH2]F | 405.5 |
| C-F | [CH2]C(=NO)C(=O)O + [F] | 392.8 |
| N-O | [N]=C(CF)C(=O)O + [OH] | 266.2 |
| O-H | [O]C(=O)C(CF)=NO + [H] | 465.8 |
| C-H | O=C(O)C([CH]F)=NO + [H] | 369.0 |
| O-H | [O]N=C(CF)C(=O)O + [H] | 343.5 |

**O=C(O)CC(S)=NO**

| bond | radicals formed | enthalpy of homolysis (kJ/mol) |
| --- | --- | --- |
| C-O | O=[C]CC(S)=NO + [OH] | 456.1 |
| C-C | O=[C]O + [CH2]C(S)=NO | 333.1 |
| C-C | [CH2]C(=O)O + ON=[C]S | 384.2 |
| C-S | O=C(O)C[C]=NO + [SH] | 354.8 |
| N-O | [N]=C(S)CC(=O)O + [OH] | 268.9 |
| O-H | [O]C(=O)CC(S)=NO + [H] | 460.3 |
| C-H | O=C(O)[CH]C(S)=NO + [H] | 367.0 |
| S-H | O=C(O)CC([S])=NO + [H] | 347.9 |
| O-H | [O]N=C(S)CC(=O)O + [H] | 367.6 |

**O=C(O)CCC=NO**

| bond | radicals formed | enthalpy of homolysis (kJ/mol) |
| --- | --- | --- |
| C-O | O=[C]CCC=NO + [OH] | 459.3 |
| C-C | O=[C]O + [CH2]CC=NO | 391.5 |
| C-C | [CH2]C(=O)O + [CH2]C=NO | 300.9 |
| C-C | [CH2]CC(=O)O + [CH]=NO | 406.7 |
| N-O | [N]=CCCC(=O)O + [OH] | 258.4 |
| O-H | [O]C(=O)CCC=NO + [H] | 459.3 |
| C-H | O=C(O)[CH]CC=NO + [H] | 398.7 |
| C-H | O=C(O)C[CH]C=NO + [H] | 358.0 |
| C-H | O=C(O)CC[C]=NO + [H] | 436.9 |
| O-H | [O]N=CCCC(=O)O + [H] | 351.9 |

**O=CC(CC1CO1)=NO**

| bond | radicals formed | enthalpy of homolysis (kJ/mol) |
| --- | --- | --- |
| C-C | [CH]=O + ON=[C]CC1CO1 | 381.1 |
| C-C | O=C[C]=NO + [CH2]C1CO1 | 410.8 |
| C-C | [CH2]C(C=O)=NO + [CH]1CO1 | 350.6 |
| N-O | [N]=C(C=O)CC1CO1 + [OH] | 272.9 |
| C-H | O=[C]C(CC1CO1)=NO + [H] | 390.0 |
| C-H | O=CC([CH]C1CO1)=NO + [H] | 375.8 |
| C-H | O=CC(C[C]1CO1)=NO + [H] | 432.1 |
| C-H | O=CC(CC1[CH]O1)=NO + [H] | 436.8 |
| O-H | [O]N=C(C=O)CC1CO1 + [H] | 349.3 |

**O=[N+]([O-])CC=NO**

| bond | radicals formed | enthalpy of homolysis (kJ/mol) |
| --- | --- | --- |
| C-C | [CH2][N+](=O)[O-] + [CH]=NO | 395.8 |
| N-O | [N]=CC[N+](=O)[O-] + [OH] | 266.1 |
| C-H | O=[N+]([O-])[CH]C=NO + [H] | 355.6 |
| C-H | O=[N+]([O-])C[C]=NO + [H] | 448.1 |
| O-H | [O]N=CC[N+](=O)[O-] + [H] | 357.6 |
| C-N | O=[N+][O-] + [CH2]C=NO | 184.0 |